# Electron affinities of radicals (computed, gas phase, 298.15 K, machine-learned potential, ±2 kJ/mol)

| radical | anion | electron affinity (kJ/mol) |
| --- | --- | --- |
| CC(C[CH]C#N)N=[N+]=[N-] | CC(C[CH-]C#N)N=[N+]=[N-] | 174.9 |
| CC(C[CH]C#N)OP(=O)(O)O | CC(C[CH-]C#N)OP(=O)(O)O | 222.7 |
| CC(CCC#N)OP([O])(=O)O | CC(CCC#N)OP(=O)([O-])O | 441.7 |